Electron affinities of radicals (calculated, isolated molecules, 298.15 K, machine-learned potential, ±2 kJ/mol):

radical                                 anion                                    electron affinity (kJ/mol)
C[N]C1CC2CCCC2C1                        C[N-]C1CC2CCCC2C1                        78
C[N]C1CCC(N(C)c2ccccc2C(C)c2cccnc2)NC1  C[N-]C1CCC(N(C)c2ccccc2C(C)c2cccnc2)NC1  83
C[N]C1CC(OC)C1                          C[N-]C1CC(OC)C1                          87
C[N]C1CCC(Cl)CC1                        C[N-]C1CCC(Cl)CC1                        99
C[N]C1CCC(F)(C(F)(F)F)CC1               C[N-]C1CCC(F)(C(F)(F)F)CC1               112
C[N]C1CC1NC(C)=O                        C[N-]C1CC1NC(C)=O                        129
C[N]C1CC([N+](=O)[O-])C1                C[N-]C1CC([N+](=O)[O-])C1                132
CNC1CCC(N(C)c2ccccc2C(C)c2cccnc2)[N]C1  CNC1CCC(N(C)c2ccccc2C(C)c2cccnc2)[N-]C1  149
[CH2]C(=O)NC1CC1NC                      [CH2-]C(=O)NC1CC1NC                      156